**Proton affinities, computed (isolated molecules, 298.15 K, ±1.8 kJ/mol)**

C=NCOc1ccccc1:

| ion formed | atom | proton affinity (kJ/mol) |
| --- | --- | --- |
| C=[NH+]COc1ccccc1 | N | 896.7 |
| C=NC[OH+]c1ccccc1 | O | 799.0 |

C=NCP(C)C:

| ion formed | atom | proton affinity (kJ/mol) |
| --- | --- | --- |
| C=NC[PH+](C)C | P | 952.4 |
| C=[NH+]CP(C)C | N | 915.0 |

C=NC[N+](=O)[O-]:

| ion formed | atom | proton affinity (kJ/mol) |
| --- | --- | --- |
| C=[NH+]C[N+](=O)[O-] | N | 839.9 |

C=NC[Si](C)(C)C:

| ion formed | atom | proton affinity (kJ/mol) |
| --- | --- | --- |
| C=[NH+]C[Si](C)(C)C | N | 934.0 |